Distorted molecules: computed positions (Å) and forces (eV/Å, ±0.009); atoms in the order of the SMILES, hydrogens last

# C#CC/C=N\OC(=O)CC=O

Energy above the relaxed shape: 1.717 eV

atom x y z Fx Fy Fz
C1 -2.295 1.899 -3.553 6.933 -8.516 7.597
C2 -1.586 1.025 -2.830 -5.622 7.142 -6.223
C3 -0.814 0.235 -1.937 -0.311 1.236 -0.354
C4 -1.004 0.672 -0.578 -0.268 -1.226 5.920
N5 -0.531 -0.002 0.501 -0.637 1.562 -3.728
O6 0.258 -1.073 -0.032 0.895 -0.058 1.921
C7 1.138 -1.623 0.973 -1.317 -0.800 -2.815
O8 1.799 -2.542 0.621 0.565 -0.227 -0.262
C9 1.037 -1.127 2.309 1.971 1.752 3.501
C10 1.688 0.320 2.461 -0.843 -0.892 -0.399
O11 2.273 0.850 1.555 0.051 0.003 0.420
H12 -2.769 2.490 -4.176 -2.079 2.471 -2.637
H13 -1.073 -0.755 -2.075 -0.489 -2.330 0.064
H14 0.200 0.303 -2.173 1.830 0.075 -0.492
H15 -1.710 1.463 -0.234 0.758 -0.529 -0.754
H16 0.022 -0.982 2.624 -0.542 -0.191 0.219
H17 1.619 -1.796 3.062 -1.134 0.909 -1.461
H18 1.499 0.827 3.445 0.238 -0.378 -0.516

Bond to hydrogen, length, relaxed length, force on H away from its neighbour:
C1–H12 0.981 1.062 4.168
C3–H13 1.033 1.091 2.348
C3–H14 1.043 1.091 1.895
C4–H15 1.115 1.082 -1.088
C9–H16 1.073 1.088 0.551
C9–H17 1.163 1.090 -2.036
C10–H18 1.123 1.102 -0.663

# CC(=O)C/C(O)=C/N(C)C

Energy above the relaxed shape: 1.725 eV

atom x y z Fx Fy Fz
C1 0.619 -2.260 1.760 -2.151 -3.278 0.866
C2 -0.177 -2.987 0.562 1.909 7.396 2.003
O3 -0.161 -4.122 0.443 -0.395 -5.815 -0.865
C4 -0.856 -2.009 -0.400 -2.646 0.805 2.476
C5 -0.196 -0.702 -0.587 2.429 -0.407 -1.419
O6 1.044 -0.934 -1.235 -0.714 3.536 0.811
C7 -0.555 0.566 -0.254 -1.830 -4.745 0.186
N8 0.212 1.612 -0.574 0.769 3.433 -2.264
C9 -0.533 2.544 -1.571 6.742 0.649 2.245
C10 0.631 2.369 0.583 0.537 -0.572 2.107
H11 1.479 -1.768 1.464 1.477 1.177 -0.987
H12 -0.058 -1.598 2.300 0.138 0.080 -0.051
H13 0.954 -3.103 2.448 -0.544 1.055 -0.735
H14 -1.864 -1.721 0.089 1.193 -0.755 -0.541
H15 -1.094 -2.593 -1.248 -0.055 -0.071 -1.359
H16 1.342 0.065 -1.279 -0.187 -2.372 -0.184
H17 -1.544 0.615 0.152 -0.661 0.635 0.537
H18 0.227 3.389 -1.729 -1.049 -1.183 -0.242
H19 -0.741 2.074 -2.437 -0.749 -1.668 -2.669
H20 -1.290 2.986 -1.110 -3.761 1.538 1.907
H21 1.180 1.674 1.283 -0.522 0.515 -0.781
H22 1.367 3.152 0.354 -0.611 -0.025 -0.201
H23 -0.230 2.737 1.218 0.682 0.072 -0.842

Bond to hydrogen, length, relaxed length, force on H away from its neighbour:
C1–H11 1.034 1.091 2.071
C1–H12 1.090 1.090 -0.062
C1–H13 1.139 1.086 -1.385
C4–H14 1.157 1.092 -1.456
C4–H15 1.057 1.088 1.142
O6–H16 1.043 0.973 -2.317
C7–H17 1.070 1.087 0.844
C9–H18 1.147 1.089 -1.533
C9–H19 1.007 1.087 3.228
C9–H20 0.990 1.100 4.449
C10–H21 1.129 1.087 -1.055
C10–H22 1.099 1.089 -0.385
C10–H23 1.131 1.099 -0.968

# CSCOC(=O)/C=C/c1ccc(Cl)cc1

Energy above the relaxed shape: 0.491 eV

atom x y z Fx Fy Fz
C1 2.556 -3.983 0.379 -0.852 1.538 0.756
S2 3.499 -3.149 1.665 0.923 -0.249 -0.101
C3 2.271 -2.301 2.589 -0.869 0.822 -1.477
O4 1.803 -1.060 1.950 -0.550 -1.107 -0.077
C5 0.623 -1.198 1.237 2.160 2.446 0.712
O6 0.003 -2.193 1.124 -1.074 -1.937 -0.138
C7 0.314 0.120 0.665 -2.695 -1.384 -1.419
C8 -0.825 0.231 -0.098 1.789 -0.795 1.719
C9 -1.271 1.422 -0.710 -1.680 2.315 -2.096
C10 -0.597 2.653 -0.728 0.255 -0.985 0.601
C11 -1.113 3.763 -1.368 1.145 1.183 0.674
C12 -2.313 3.711 -1.987 -2.380 -0.847 -1.401
Cl13 -2.988 5.083 -2.813 0.253 0.054 0.212
C14 -3.068 2.503 -2.070 1.538 1.373 0.382
C15 -2.509 1.427 -1.454 0.430 -2.389 1.244
H16 2.133 -3.243 -0.291 -0.002 -0.092 -0.208
H17 1.771 -4.557 0.813 -0.624 -0.412 0.327
H18 3.212 -4.621 -0.116 1.179 -0.937 -0.892
H19 2.703 -1.969 3.489 0.523 0.172 1.085
H20 1.419 -2.935 2.731 -0.424 -0.271 0.298
H21 0.965 0.909 0.838 1.058 1.193 0.296
H22 -1.454 -0.646 -0.178 0.043 -0.089 -0.092
H23 0.344 2.744 -0.208 0.135 0.090 -0.001
H24 -0.584 4.720 -1.314 -0.149 -0.458 -0.115
H25 -3.990 2.435 -2.601 -0.370 0.117 -0.201
H26 -3.041 0.457 -1.474 0.237 0.650 -0.089

Bond to hydrogen, length, relaxed length, force on H away from its neighbour:
C1–H16 1.084 1.085 0.067
C1–H17 1.065 1.086 0.815
C1–H18 1.040 1.088 1.742
C3–H19 1.052 1.086 1.197
C3–H20 1.071 1.086 0.537
C7–H21 1.037 1.080 1.621
C8–H22 1.082 1.085 0.054
C10–H23 1.079 1.081 0.125
C11–H24 1.095 1.079 -0.478
C14–H25 1.066 1.080 0.413
C15–H26 1.106 1.083 -0.682

# C=C(C)C[C@@](N)(O)C(=O)O

Energy above the relaxed shape: 4.248 eV

atom x y z Fx Fy Fz
C1 2.457 -0.419 -0.350 -3.705 2.002 8.629
C2 1.361 0.189 0.326 4.041 -0.758 -1.282
C3 1.324 0.403 1.805 -3.494 1.613 -0.483
C4 0.250 0.781 -0.432 0.549 -1.563 -1.824
C5 -0.914 -0.299 -0.669 3.246 5.559 -7.880
N6 -1.896 0.664 -1.480 -7.488 -13.595 10.335
O7 -0.410 -1.250 -1.611 0.002 -1.914 4.546
C8 -1.394 -0.780 0.559 -0.838 -1.992 -0.463
O9 -1.025 -1.810 1.068 0.186 0.202 0.288
O10 -2.324 -0.023 0.959 -1.131 -2.785 7.152
H11 3.168 -0.819 0.343 0.663 -0.299 -0.329
H12 2.508 -0.456 -1.305 0.429 -0.457 -6.145
H13 2.048 -0.008 2.412 1.850 -0.989 0.807
H14 1.255 1.544 2.047 -0.050 -2.008 -0.437
H15 0.343 -0.105 2.096 1.136 1.021 0.306
H16 0.702 1.045 -1.457 -1.316 -0.259 1.339
H17 -0.241 1.595 0.033 -0.048 1.103 0.525
H18 -2.532 -0.184 -1.938 1.797 3.396 0.932
H19 -1.598 1.175 -2.081 5.578 7.290 -9.222
H20 -0.136 -1.902 -0.828 -0.219 0.737 -2.908
H21 -2.658 0.621 0.454 -1.186 3.698 -3.889

Bond to hydrogen, length, relaxed length, force on H away from its neighbour:
C1–H11 1.070 1.082 0.339
C1–H12 0.957 1.081 6.172
C3–H13 1.030 1.087 2.170
C3–H14 1.168 1.092 -2.048
C3–H15 1.142 1.090 -1.352
C4–H16 1.151 1.092 -1.769
C4–H17 1.058 1.091 1.101
N6–H18 1.155 1.013 -3.853
N6–H19 0.843 1.012 12.961
O7–H20 1.055 0.967 -2.670
O10–H21 0.884 0.973 5.364